Tautomeric equilibria, computed (isolated molecules, 298.15 K, ±0.02 eV)

| tautomer A | tautomer B | ΔH (A to B) (eV) | ΔG (A to B) (eV) |
| --- | --- | --- | --- |
| C#CCNC(=O)NCCl | C#CCN=C(O)NCCl | 0.656 | 0.665 |
| C#CCNC(=O)NCCl | C#CCNC(O)=NCCl | 0.603 | 0.610 |
| CC(=O)CC(C)CN(C)C | CC(O)=CC(C)CN(C)C | 0.553 | 0.532 |
| CC(=O)CC(C)CN(C)C | C=C(O)CC(C)CN(C)C | 0.428 | 0.464 |
| CN(C)C1COC(=O)C1CCO | CN(C)C1COC(O)=C1CCO | 0.829 | 0.831 |
| O=C(O)CS(=O)(=O)NCF | O=S(=O)(C=C(O)O)NCF | 0.673 | 0.680 |